Addition of hydrogen cyanide to the carbonyl group with C#N by substituent, computed (isolated molecules, 298.15 K, machine-learned potential, ±0.7 kcal/mol)

| substituent | molecule | product | reaction enthalpy (kcal/mol) |
| --- | --- | --- | --- |
| silyl | O=C(Cc1ccc(Cl)cc1)C(O)[SiH3] | N#CC(O)(Cc1ccc(Cl)cc1)C(O)[SiH3] | -8.6 |
| isopropenyl | C=C(C)C(O)C(=O)Cc1ccc(Cl)cc1 | C=C(C)C(O)C(O)(C#N)Cc1ccc(Cl)cc1 | -9.6 |
| bromo | O=C(Cc1ccc(Cl)cc1)C(O)Br | N#CC(O)(Cc1ccc(Cl)cc1)C(O)Br | -8.9 |
| methoxycarbonyl | COC(=O)C(O)C(=O)Cc1ccc(Cl)cc1 | COC(=O)C(O)C(O)(C#N)Cc1ccc(Cl)cc1 | -12.4 |
| H | O=C(CO)Cc1ccc(Cl)cc1 | N#CC(O)(CO)Cc1ccc(Cl)cc1 | -12.3 |
| cyanomethyl | N#CCC(O)C(=O)Cc1ccc(Cl)cc1 | N#CCC(O)C(O)(C#N)Cc1ccc(Cl)cc1 | -10.6 |